Computed conformers (gas phase, atoms numbered as in the SMILES, hydrogens last, from a machine-learned potential, ±0.1 kcal/mol)

CC(=O)O[C@H](CO)CCO:

{"conformer": "1", "shape": "C1-C2-O4-C5 178°; C2-O4-C5-C6 -141°; O4-C5-C6-O7 178°; C5-C6-O7-H17 -68°; O4-C5-C8-C9 -66°; hydrogen bond O10-H···O3 2.02 Å", "energy_above_the_lowest_kcal_per_mol": 0.00}
{"conformer": "2", "shape": "C1-C2-O4-C5 177°; C2-O4-C5-C6 -76°; O4-C5-C6-O7 -52°; C5-C6-O7-H17 -66°; O4-C5-C8-C9 58°; hydrogen bond O7-H···O10 1.85 Å", "energy_above_the_lowest_kcal_per_mol": 1.16}
{"conformer": "3", "shape": "C1-C2-O4-C5 -179°; C2-O4-C5-C6 -78°; O4-C5-C6-O7 155°; C5-C6-O7-H17 -82°; O4-C5-C8-C9 172°; hydrogen bond O10-H···O7 2.10 Å", "energy_above_the_lowest_kcal_per_mol": 1.58}
{"conformer": "4", "shape": "C1-C2-O4-C5 179°; C2-O4-C5-C6 -75°; O4-C5-C6-O7 -52°; C5-C6-O7-H17 166°; O4-C5-C8-C9 61°; hydrogen bond O10-H···O7 1.86 Å", "energy_above_the_lowest_kcal_per_mol": 1.82}
{"conformer": "5", "shape": "C1-C2-O4-C5 -177°; C2-O4-C5-C6 -71°; O4-C5-C6-O7 94°; C5-C6-O7-H17 -46°; O4-C5-C8-C9 -54°; hydrogen bond O7-H···O3 1.92 Å", "energy_above_the_lowest_kcal_per_mol": 1.91}

C=C[C@H](OC(=O)COC)c1ccc(Cl)cc1:

{"conformer": "1", "shape": "C1-C2-C3-O4 0°; C2-C3-O4-C5 156°; C3-O4-C5-O6 -3°; O4-C5-C7-O8 179°; C5-C7-O8-C9 74°", "energy_above_the_lowest_kcal_per_mol": 0.00}
{"conformer": "2", "shape": "C1-C2-C3-O4 0°; C2-C3-O4-C5 155°; C3-O4-C5-O6 -3°; O4-C5-C7-O8 -15°; C5-C7-O8-C9 -74°", "energy_above_the_lowest_kcal_per_mol": 0.14}
{"conformer": "3", "shape": "C1-C2-C3-O4 3°; C2-C3-O4-C5 155°; C3-O4-C5-O6 -1°; O4-C5-C7-O8 21°; C5-C7-O8-C9 72°", "energy_above_the_lowest_kcal_per_mol": 0.44}
{"conformer": "4", "shape": "C1-C2-C3-O4 -122°; C2-C3-O4-C5 158°; C3-O4-C5-O6 -3°; O4-C5-C7-O8 175°; C5-C7-O8-C9 75°", "energy_above_the_lowest_kcal_per_mol": 0.62}
{"conformer": "5", "shape": "C1-C2-C3-O4 -115°; C2-C3-O4-C5 88°; C3-O4-C5-O6 3°; O4-C5-C7-O8 -176°; C5-C7-O8-C9 -75°", "energy_above_the_lowest_kcal_per_mol": 0.86}

CC[C@H](C#N)O[C@H]1CN[C@H](N)C[C@@]1(F)OC(=O)c1nn[nH]n1:

{"conformer": "1", "shape": "C1-C2-C3-C4 63°; C2-C3-O6-C7 -135°; C3-O6-C7-C8 139°; N9-C10-N11-H34 -75°; C12-C13-O15-C16 -180°; O6 on C7 axial; N11 on C10 axial; F14 on C13 axial; O15 on C13 equatorial", "energy_above_the_lowest_kcal_per_mol": 0.00}
{"conformer": "2", "shape": "C1-C2-C3-C4 -59°; C2-C3-O6-C7 -133°; C3-O6-C7-C8 164°; N9-C10-N11-H34 -67°; C12-C13-O15-C16 -54°; O6 on C7 axial; N11 on C10 axial; F14 on C13 axial; O15 on C13 equatorial", "energy_above_the_lowest_kcal_per_mol": 0.85}
{"conformer": "3", "shape": "C1-C2-C3-C4 -63°; C2-C3-O6-C7 -85°; C3-O6-C7-C8 127°; N9-C10-N11-H34 -73°; C12-C13-O15-C16 -179°; O6 on C7 axial; N11 on C10 axial; F14 on C13 axial; O15 on C13 equatorial", "energy_above_the_lowest_kcal_per_mol": 1.15}
{"conformer": "4", "shape": "C1-C2-C3-C4 -60°; C2-C3-O6-C7 -169°; C3-O6-C7-C8 102°; N9-C10-N11-H34 67°; C12-C13-O15-C16 43°; O6 on C7 axial; N11 on C10 axial; F14 on C13 axial; O15 on C13 equatorial", "energy_above_the_lowest_kcal_per_mol": 3.72}
{"conformer": "5", "shape": "C1-C2-C3-C4 62°; C2-C3-O6-C7 -168°; C3-O6-C7-C8 116°; N9-C10-N11-H34 66°; C12-C13-O15-C16 -55°; O6 on C7 axial; N11 on C10 axial; F14 on C13 axial; O15 on C13 equatorial", "energy_above_the_lowest_kcal_per_mol": 4.15}

CC[C@H](C#N)O[C@H]1CN[C@@H](N)C[C@]1(F)OC(=O)c1nn[nH]n1:

{"conformer": "1", "shape": "C1-C2-C3-C4 -60°; C2-C3-O6-C7 68°; C3-O6-C7-C8 119°; N9-C10-N11-H34 -179°; C12-C13-O15-C16 175°; O6 on C7 axial; N11 on C10 equatorial; F14 on C13 equatorial; O15 on C13 axial", "energy_above_the_lowest_kcal_per_mol": 0.00}
{"conformer": "2", "shape": "C1-C2-C3-C4 -177°; C2-C3-O6-C7 -175°; C3-O6-C7-C8 78°; N9-C10-N11-H34 177°; C12-C13-O15-C16 60°; O6 on C7 axial; N11 on C10 equatorial; F14 on C13 equatorial; O15 on C13 axial", "energy_above_the_lowest_kcal_per_mol": 1.05}
{"conformer": "3", "shape": "C1-C2-C3-C4 59°; C2-C3-O6-C7 176°; C3-O6-C7-C8 79°; N9-C10-N11-H34 87°; C12-C13-O15-C16 63°; O6 on C7 equatorial; N11 on C10 axial; F14 on C13 axial; O15 on C13 equatorial", "energy_above_the_lowest_kcal_per_mol": 3.15}
{"conformer": "4", "shape": "C1-C2-C3-C4 -62°; C2-C3-O6-C7 172°; C3-O6-C7-C8 64°; N9-C10-N11-H34 -43°; C12-C13-O15-C16 64°; O6 on C7 equatorial; N11 on C10 axial; F14 on C13 axial; O15 on C13 equatorial", "energy_above_the_lowest_kcal_per_mol": 4.32}

C=CO[C@H](/C=C/F)C(=O)OC:

{"conformer": "1", "shape": "C1-C2-O3-C4 1°; C2-O3-C4-C5 -173°; O3-C4-C5-C6 125°; O3-C4-C8-O9 -143°; C4-C8-O10-C11 179°", "energy_above_the_lowest_kcal_per_mol": 0.00}
{"conformer": "2", "shape": "C1-C2-O3-C4 0°; C2-O3-C4-C5 -171°; O3-C4-C5-C6 -3°; O3-C4-C8-O9 -152°; C4-C8-O10-C11 179°", "energy_above_the_lowest_kcal_per_mol": 0.25}
{"conformer": "3", "shape": "C1-C2-O3-C4 1°; C2-O3-C4-C5 -169°; O3-C4-C5-C6 -5°; O3-C4-C8-O9 23°; C4-C8-O10-C11 -176°", "energy_above_the_lowest_kcal_per_mol": 0.60}
{"conformer": "4", "shape": "C1-C2-O3-C4 170°; C2-O3-C4-C5 -170°; O3-C4-C5-C6 -3°; O3-C4-C8-O9 7°; C4-C8-O10-C11 -178°", "energy_above_the_lowest_kcal_per_mol": 2.21}
{"conformer": "5", "shape": "C1-C2-O3-C4 9°; C2-O3-C4-C5 -85°; O3-C4-C5-C6 -3°; O3-C4-C8-O9 -170°; C4-C8-O10-C11 178°", "energy_above_the_lowest_kcal_per_mol": 2.31}

C=CO[C@H](/C=C\F)C(=O)OC:

{"conformer": "1", "shape": "C1-C2-O3-C4 0°; C2-O3-C4-C5 -173°; O3-C4-C5-C6 129°; O3-C4-C8-O9 -144°; C4-C8-O10-C11 179°", "energy_above_the_lowest_kcal_per_mol": 0.00}
{"conformer": "2", "shape": "C1-C2-O3-C4 1°; C2-O3-C4-C5 -81°; O3-C4-C5-C6 123°; O3-C4-C8-O9 100°; C4-C8-O10-C11 177°", "energy_above_the_lowest_kcal_per_mol": 1.02}
{"conformer": "3", "shape": "C1-C2-O3-C4 0°; C2-O3-C4-C5 -165°; O3-C4-C5-C6 -126°; O3-C4-C8-O9 27°; C4-C8-O10-C11 -174°", "energy_above_the_lowest_kcal_per_mol": 1.76}
{"conformer": "4", "shape": "C1-C2-O3-C4 172°; C2-O3-C4-C5 -173°; O3-C4-C5-C6 135°; O3-C4-C8-O9 16°; C4-C8-O10-C11 -177°", "energy_above_the_lowest_kcal_per_mol": 2.23}
{"conformer": "5", "shape": "C1-C2-O3-C4 -162°; C2-O3-C4-C5 -173°; O3-C4-C5-C6 128°; O3-C4-C8-O9 -136°; C4-C8-O10-C11 179°", "energy_above_the_lowest_kcal_per_mol": 2.45}